Relaxed molecules: calculated positions (Å); atoms in the order of the SMILES, hydrogens last

29
C14H14S
C 5.366 -0.114 0.847
C 4.349 -0.129 1.706
C 3.505 1.068 2.026
C 2.051 0.855 1.724
C 0.980 1.048 2.550
C -0.265 0.769 1.926
C -0.134 0.359 0.625
C -1.188 -0.014 -0.322
C -1.001 0.093 -1.701
C -2.013 -0.259 -2.586
C -3.244 -0.720 -2.127
C -4.340 -1.105 -3.079
C -3.430 -0.824 -0.748
C -2.422 -0.487 0.141
S 1.533 0.309 0.175
H 5.644 0.793 0.326
H 5.944 -1.003 0.640
H 4.080 -1.053 2.207
H 3.582 1.305 3.089
H 3.885 1.931 1.475
H 1.083 1.393 3.568
H -1.222 0.887 2.412
H -0.062 0.470 -2.086
H -1.844 -0.165 -3.651
H -4.058 -0.891 -4.108
H -4.564 -2.170 -3.006
H -5.259 -0.561 -2.860
H -4.376 -1.186 -0.364
H -2.582 -0.604 1.204

Bonds of each atom but hydrogen, with their lengths:
C1: C2 1.331, H16 1.082, H17 1.080
C2: C1 1.331, C3 1.499, H18 1.085
C3: C2 1.499, C4 1.500, H19 1.092, H20 1.092
C4: C3 1.500, C5 1.366, S15 1.722
C5: C4 1.366, C6 1.420, H21 1.080
C6: C5 1.420, C7 1.370, H22 1.080
C7: C6 1.370, C8 1.465, S15 1.727
C8: C7 1.465, C9 1.396, C14 1.400
C9: C8 1.396, C10 1.390, H23 1.083
C10: C9 1.390, C11 1.392, H24 1.082
C11: C10 1.392, C12 1.502, C13 1.395
C12: C11 1.502, H25 1.088, H26 1.091, H27 1.090
C13: C11 1.395, C14 1.386, H28 1.083
C14: C8 1.400, C13 1.386, H29 1.081
S15: C4 1.722, C7 1.727

Double bond: C1=C2
Aromatic bonds: C4:C5, C4:S15, C5:C6, C6:C7, C7:S15, C8:C9, C8:C14, C9:C10, C10:C11, C11:C13, C13:C14

SMILES: C=CCc1ccc(-c2ccc(C)cc2)s1


20
C9H7ClO2S
O 0.713 1.838 2.664
C -0.402 1.599 2.279
S -1.582 0.848 3.370
C -0.874 1.916 0.868
C -1.282 0.658 0.118
O -2.456 0.351 0.052
C -0.222 -0.181 -0.496
C -0.612 -1.247 -1.313
C 0.337 -2.066 -1.899
C 1.685 -1.822 -1.651
Cl 2.872 -2.844 -2.375
C 2.094 -0.776 -0.835
C 1.135 0.049 -0.262
H -2.568 0.743 2.468
H -1.755 2.552 0.925
H -0.064 2.444 0.370
H -1.667 -1.416 -1.477
H 0.049 -2.887 -2.537
H 3.146 -0.614 -0.653
H 1.458 0.854 0.384

Bonds of each atom but hydrogen, with their lengths:
O1: C2 1.204
C2: O1 1.204, S3 1.774, C4 1.521
S3: C2 1.774, H14 1.340
C4: C2 1.521, C5 1.520, H15 1.088, H16 1.088
C5: C4 1.520, O6 1.215, C7 1.485
O6: C5 1.215
C7: C5 1.485, C8 1.399, C13 1.396
C8: C7 1.399, C9 1.384, H17 1.081
C9: C8 1.384, C10 1.392, H18 1.079
C10: C9 1.392, Cl11 1.726, C12 1.388
Cl11: C10 1.726
C12: C10 1.388, C13 1.389, H19 1.080
C13: C7 1.396, C12 1.389, H20 1.082

Double bonds: O1=C2, C5=O6
Aromatic bonds: C7:C8, C7:C13, C8:C9, C9:C10, C10:C12, C12:C13

SMILES: O=C(S)CC(=O)c1ccc(Cl)cc1